Computed conformers (gas phase, atoms numbered as in the SMILES, hydrogens last, machine-learned potential, ±0.004 eV):

**C[S@@](=O)C/C=C/CCl**

conformer  shape                                                     relative energy (eV)
1          C1-S2-C4-C5 -61°; S2-C4-C5-C6 122°; C5-C6-C7-Cl8 118°     0.000
2          C1-S2-C4-C5 71°; S2-C4-C5-C6 -114°; C5-C6-C7-Cl8 -116°    0.017
3          C1-S2-C4-C5 -64°; S2-C4-C5-C6 119°; C5-C6-C7-Cl8 -117°    0.019
4          C1-S2-C4-C5 -175°; S2-C4-C5-C6 -116°; C5-C6-C7-Cl8 117°   0.035
5          C1-S2-C4-C5 -174°; S2-C4-C5-C6 -121°; C5-C6-C7-Cl8 -120°  0.044

**C[S@@](=O)C/C=C\CCl**

conformer  shape                                                     relative energy (eV)
1          C1-S2-C4-C5 -55°; S2-C4-C5-C6 -79°; C5-C6-C7-Cl8 -117°    0.000
2          C1-S2-C4-C5 180°; S2-C4-C5-C6 86°; C5-C6-C7-Cl8 109°      0.019
3          C1-S2-C4-C5 -62°; S2-C4-C5-C6 123°; C5-C6-C7-Cl8 -101°    0.035
4          C1-S2-C4-C5 -64°; S2-C4-C5-C6 119°; C5-C6-C7-Cl8 105°     0.076
5          C1-S2-C4-C5 -173°; S2-C4-C5-C6 -112°; C5-C6-C7-Cl8 -105°  0.098